**Bonds broken and formed (calculated, isolated molecules, 298.15 K, bond dissociation enthalpies in kJ/mol, ±2 kJ/mol)**

C=C(C)C(C)(O)OC + C -> CC + C=C(C)C(O)OC: ΔH 29 kJ/mol
  broken: C-C in C=C(C)C(C)(O)OC 323, C-H in C 438
  formed: C-C in CC 377, C-H in C=C(C)C(O)OC 355